# Computed reaction thermochemistry (isolated molecules, 298.15 K, ±0.7 kcal/mol)

reaction: type | ΔH (kcal/mol) | Gibbs energy of reaction (kcal/mol)
COc1ccc(CC=N)cc1 + ClCl (chlorine) → COc1ccc(CC=N)cc1Cl + Cl (hydrogen chloride): chlorination of the aromatic ring | -27.5 | -26.9
CP(C)C(=N)CCl + C (methane) → CCCl (chloroethane) + CP(C)C=N: exchange of groups with methane | 5.0 | 2.6
CP(C)C(=N)CF + C (methane) → CC(=N)P(C)C + CF (fluoromethane): exchange of groups with methane | 5.0 | 3.8
CP(C)C(=N)Cc1ccncc1 + ClCl (chlorine) → CP(C)C(=N)Cc1ccnc(Cl)c1 + Cl (hydrogen chloride): chlorination of the aromatic ring | -30.4 | -29.5
CP(C)CC(=N)C(F)F + C (methane) → CC(=N)CP(C)C + FCF: exchange of groups with methane | 3.8 | 1.8
CP(C)CC(=N)N + [H][H] (hydrogen) → CP(C)CC(N)N: hydrogenation of the C=N bond | -10.6 | -1.9
CP(C)CC(=N)c1ccc(C#N)cc1 + ClCl (chlorine) → CP(C)CC(=N)c1ccc(C#N)cc1Cl + Cl (hydrogen chloride): chlorination of the aromatic ring | -25.8 | -25.4
CP(C)CC(=N)c1ccc(Cl)cc1 + O[N+](=O)[O-] (nitric acid) → CP(C)CC(=N)c1ccc(Cl)cc1[N+](=O)[O-] + O (water): nitration of the aromatic ring with nitric acid | -25.0 | -23.1